Calculated positions (Å), relaxed molecules. Atoms in the order of the SMILES, hydrogens last

## N#C/C=C/C=C\c1ccc(C#N)cc1

22
N#C/C=C/C=C\c1ccc(C#N)cc1
N 3.439 -1.651 3.714
C 2.340 -1.305 3.597
C 0.987 -0.872 3.467
C 0.431 -0.632 2.264
C -0.947 -0.217 2.121
C -1.551 0.147 0.972
C -0.930 0.293 -0.351
C 0.337 0.859 -0.530
C 0.883 0.988 -1.797
C 0.163 0.559 -2.912
C 0.722 0.699 -4.224
N 1.171 0.816 -5.286
C -1.113 0.014 -2.751
C -1.652 -0.106 -1.482
H 0.428 -0.737 4.383
H 1.028 -0.781 1.374
H -1.550 -0.246 3.020
H -2.617 0.337 1.009
H 0.884 1.231 0.324
H 1.860 1.432 -1.930
H -1.672 -0.306 -3.619
H -2.641 -0.525 -1.358

Bonds of each atom but hydrogen, with their lengths:
N1: C2 1.158
C2: N1 1.158, C3 1.427
C3: C2 1.427, C4 1.347, H15 1.082
C4: C3 1.347, C5 1.446, H16 1.082
C5: C4 1.446, C6 1.348, H17 1.083
C6: C5 1.348, C7 1.469, H18 1.083
C7: C6 1.469, C8 1.399, C14 1.400
C8: C7 1.399, C9 1.386, H19 1.080
C9: C8 1.386, C10 1.395, H20 1.081
C10: C9 1.395, C11 1.433, C13 1.397
C11: C10 1.433, N12 1.159
N12: C11 1.159
C13: C10 1.397, C14 1.384, H21 1.081
C14: C7 1.400, C13 1.384, H22 1.081

Double bonds: C3=C4, C5=C6
Triple bonds: N1#C2, C11#N12
Aromatic bonds: C7:C8, C7:C14, C8:C9, C9:C10, C10:C13, C13:C14

C3=C4 E: C2 and C5 on opposite sides
C5=C6 Z: C4 and C7 on the same side

## CCCC(=O)[C@H](O)C(F)F

20
CCCC(=O)[C@H](O)C(F)F
C -0.523 0.808 -2.596
C 0.707 0.174 -1.961
C 0.393 -0.510 -0.639
C 0.073 0.454 0.469
O 0.342 1.634 0.427
C -0.626 -0.066 1.729
O -0.814 0.972 2.641
C 0.169 -1.167 2.412
F 0.063 -2.329 1.713
F 1.486 -0.844 2.453
H -1.288 0.058 -2.792
H -0.273 1.283 -3.543
H -0.951 1.570 -1.946
H 1.472 0.932 -1.796
H 1.130 -0.568 -2.639
H 1.244 -1.099 -0.286
H -0.431 -1.219 -0.739
H -1.587 -0.500 1.433
H -0.408 1.750 2.231
H -0.177 -1.332 3.429

Bonds of each atom but hydrogen, with their lengths:
C1: C2 1.523, H11 1.089, H12 1.089, H13 1.089
C2: C1 1.523, C3 1.521, H14 1.090, H15 1.090
C3: C2 1.521, C4 1.503, H16 1.093, H17 1.092
C4: C3 1.503, O5 1.211, C6 1.532
O5: C4 1.211
C6: C4 1.532, O7 1.394, C8 1.520, H18 1.095
O7: C6 1.394, H19 0.969
C8: C6 1.520, F9 1.360, F10 1.357, H20 1.087
F9: C8 1.360
F10: C8 1.357

Double bond: C4=O5

C6 [C@H]: H18, O7, C8 anticlockwise seen from C4

## O=CC[C@H](N=O)c1cccs1

18
O=CC[C@H](N=O)c1cccs1
O 1.510 -2.767 -1.666
C 1.652 -2.575 -0.483
C 0.982 -1.456 0.269
C 0.416 -0.393 -0.647
N 1.503 0.400 -1.364
O 2.618 0.102 -1.034
C -0.465 0.606 0.025
C -1.686 1.058 -0.391
C -2.231 2.051 0.466
C -1.406 2.340 1.514
S 0.030 1.412 1.465
H 2.276 -3.252 0.125
H 0.173 -1.895 0.859
H 1.693 -1.033 0.980
H -0.137 -0.846 -1.471
H -2.174 0.686 -1.280
H -3.189 2.524 0.317
H -1.565 3.042 2.315

Bonds of each atom but hydrogen, with their lengths:
O1: C2 1.207
C2: O1 1.207, C3 1.506, H12 1.103
C3: C2 1.506, C4 1.513, H13 1.093, H14 1.091
C4: C3 1.513, N5 1.525, C7 1.492, H15 1.091
N5: C4 1.525, O6 1.200
O6: N5 1.200
C7: C4 1.492, C8 1.367, S11 1.723
C8: C7 1.367, C9 1.420, H16 1.080
C9: C8 1.420, C10 1.365, H17 1.079
C10: C9 1.365, S11 1.710, H18 1.077
S11: C7 1.723, C10 1.710

Double bonds: O1=C2, N5=O6
Aromatic bonds: C7:C8, C7:S11, C8:C9, C9:C10, C10:S11

C4 [C@H]: H15, N5, C7 anticlockwise seen from C3

## C=C[SiH2]OCB(O)O

17
C=C[SiH2]OCB(O)O
C -1.589 3.174 -0.418
C -1.264 2.012 -0.999
Si 0.359 1.196 -0.688
O 0.068 -0.282 -0.032
C 1.146 -1.206 0.188
B 0.552 -2.506 0.862
O 1.381 -3.545 1.143
O -0.770 -2.570 1.154
H -2.532 3.670 -0.609
H -0.915 3.667 0.271
H -1.980 1.565 -1.681
H 1.135 1.014 -1.934
H 1.145 2.036 0.242
H 1.637 -1.445 -0.760
H 1.908 -0.755 0.831
H 0.914 -4.276 1.552
H -1.191 -1.748 0.880

Bonds of each atom but hydrogen, with their lengths:
C1: C2 1.339, H9 1.082, H10 1.083
C2: C1 1.339, Si3 1.843, H11 1.085
Si3: C2 1.843, O4 1.643, H12 1.479, H13 1.479
O4: Si3 1.643, C5 1.437
C5: O4 1.437, B6 1.580, H14 1.094, H15 1.094
B6: C5 1.580, O7 1.359, O8 1.355
O7: B6 1.359, H16 0.959
O8: B6 1.355, H17 0.963

Double bond: C1=C2

## C(=N\Cc1cccs1)/c1cccs1

22
C(=N\Cc1cccs1)/c1cccs1
C 0.329 -1.032 -0.750
N 0.922 -0.062 -0.180
C 1.362 -0.267 1.189
C 0.749 0.750 2.101
C 0.121 0.529 3.295
C -0.316 1.729 3.922
C -0.011 2.836 3.184
S 0.797 2.427 1.730
C -0.168 -0.935 -2.109
C -0.800 -1.919 -2.829
C -1.167 -1.493 -4.130
C -0.804 -0.194 -4.363
S -0.019 0.515 -3.019
H 0.159 -1.991 -0.247
H 2.449 -0.167 1.201
H 1.110 -1.266 1.565
H -0.020 -0.459 3.709
H -0.835 1.767 4.867
H -0.234 3.866 3.407
H -0.991 -2.905 -2.433
H -1.672 -2.111 -4.854
H -0.958 0.382 -5.261

Bonds of each atom but hydrogen, with their lengths:
C1: N2 1.272, C9 1.450, H14 1.096
N2: C1 1.272, C3 1.453
C3: N2 1.453, C4 1.497, H15 1.092, H16 1.097
C4: C3 1.497, C5 1.367, S8 1.718
C5: C4 1.367, C6 1.423, H17 1.080
C6: C5 1.423, C7 1.365, H18 1.079
C7: C6 1.365, S8 1.713, H19 1.077
S8: C4 1.718, C7 1.713
C9: C1 1.450, C10 1.373, S13 1.718
C10: C9 1.373, C11 1.417, H20 1.080
C11: C10 1.417, C12 1.369, H21 1.078
C12: C11 1.369, S13 1.710, H22 1.078
S13: C9 1.718, C12 1.710

Double bond: C1=N2
Aromatic bonds: C4:C5, C4:S8, C5:C6, C6:C7, C7:S8, C9:C10, C9:S13, C10:C11, C11:C12, C12:S13

C1=N2 E: C9 and C3 on opposite sides

## C=CCC(=O)N(C)COc1ccccc1

30
C=CCC(=O)N(C)COc1ccccc1
C -0.250 2.457 0.493
C 0.999 2.908 0.392
C 2.240 2.064 0.297
C 1.992 0.573 0.396
O 2.176 -0.019 1.449
N 1.551 -0.063 -0.731
C 1.386 0.592 -2.017
C 1.390 -1.496 -0.730
O 0.089 -1.885 -1.118
C -0.938 -1.689 -0.231
C -0.773 -1.282 1.088
C -1.901 -1.142 1.897
C -3.172 -1.401 1.406
C -3.321 -1.805 0.082
C -2.212 -1.948 -0.737
H -0.484 1.400 0.508
H -1.077 3.147 0.572
H 1.175 3.978 0.389
H 2.902 2.307 1.126
H 2.777 2.306 -0.624
H 0.630 0.047 -2.577
H 1.030 1.609 -1.886
H 2.316 0.596 -2.588
H 1.659 -1.868 0.254
H 2.031 -1.939 -1.490
H 0.204 -1.062 1.496
H -1.769 -0.825 2.922
H -4.037 -1.289 2.044
H -4.305 -2.010 -0.317
H -2.309 -2.263 -1.766

Bonds of each atom but hydrogen, with their lengths:
C1: C2 1.332, H16 1.083, H17 1.080
C2: C1 1.332, C3 1.504, H18 1.084
C3: C2 1.504, C4 1.515, H19 1.088, H20 1.093
C4: C3 1.515, O5 1.222, N6 1.367
O5: C4 1.222
N6: C4 1.367, C7 1.453, C8 1.442
C7: N6 1.453, H21 1.087, H22 1.085, H23 1.091
C8: N6 1.442, O9 1.412, H24 1.086, H25 1.088
O9: C8 1.412, C10 1.371
C10: O9 1.371, C11 1.390, C15 1.395
C11: C10 1.390, C12 1.395, H26 1.081
C12: C11 1.395, C13 1.387, H27 1.081
C13: C12 1.387, C14 1.392, H28 1.081
C14: C13 1.392, C15 1.386, H29 1.081
C15: C10 1.395, C14 1.386, H30 1.080

Double bonds: C1=C2, C4=O5
Aromatic bonds: C10:C11, C10:C15, C11:C12, C12:C13, C13:C14, C14:C15

## C[Si](C)(C)CC(=O)[C@H](O)CN

28
C[Si](C)(C)CC(=O)[C@H](O)CN
C 1.162 1.754 -2.150
Si -0.024 0.385 -1.726
C -0.183 -0.825 -3.137
C -1.696 1.087 -1.284
C 0.667 -0.575 -0.240
C 0.623 0.249 0.997
O 1.397 1.168 1.201
C -0.493 0.002 2.008
O -0.395 0.949 3.042
C -0.421 -1.398 2.597
N 0.928 -1.632 3.096
H 0.767 2.378 -2.952
H 2.121 1.352 -2.478
H 1.347 2.384 -1.280
H -0.572 -0.331 -4.030
H 0.784 -1.259 -3.394
H -0.862 -1.642 -2.886
H -1.624 1.796 -0.458
H -2.400 0.304 -0.999
H -2.122 1.619 -2.137
H 1.707 -0.813 -0.466
H 0.109 -1.504 -0.122
H -1.450 0.117 1.483
H 0.348 1.517 2.788
H -1.202 -1.464 3.360
H -0.647 -2.135 1.826
H 1.138 -0.941 3.805
H 0.994 -2.538 3.539

Bonds of each atom but hydrogen, with their lengths:
C1: Si2 1.860, H12 1.090, H13 1.090, H14 1.090
Si2: C1 1.860, C3 1.866, C4 1.866, C5 1.899
C3: Si2 1.866, H15 1.092, H16 1.091, H17 1.092
C4: Si2 1.866, H18 1.091, H19 1.091, H20 1.092
C5: Si2 1.899, C6 1.487, H21 1.091, H22 1.090
C6: C5 1.487, O7 1.219, C8 1.526
O7: C6 1.219
C8: C6 1.526, O9 1.406, C10 1.521, H23 1.098
O9: C8 1.406, H24 0.969
C10: C8 1.521, N11 1.457, H25 1.094, H26 1.090
N11: C10 1.457, H27 1.012, H28 1.011

Double bond: C6=O7

C8 [C@H]: H23, O9, C10 anticlockwise seen from C6

## C#CCC(=O)O/N=C\CCO

20
C#CCC(=O)O/N=C\CCO
C 0.087 -3.348 0.204
C 0.843 -2.544 0.684
C 1.775 -1.574 1.248
C 1.317 -0.135 1.114
O 2.026 0.777 0.785
O 0.014 -0.025 1.419
N -0.401 1.352 1.540
C -1.195 1.663 0.594
C -1.596 0.875 -0.608
C -0.786 1.330 -1.826
O 0.562 0.930 -1.764
H -0.577 -4.058 -0.221
H 2.745 -1.642 0.763
H 1.916 -1.771 2.313
H -1.560 2.682 0.691
H -1.440 -0.189 -0.448
H -2.654 1.057 -0.803
H -1.198 0.859 -2.716
H -0.875 2.414 -1.953
H 1.000 1.348 -1.014

Bonds of each atom but hydrogen, with their lengths:
C1: C2 1.203, H12 1.061
C2: C1 1.203, C3 1.459
C3: C2 1.459, C4 1.516, H13 1.087, H14 1.092
C4: C3 1.516, O5 1.201, O6 1.343
O5: C4 1.201
O6: C4 1.343, N7 1.443
N7: O6 1.443, C8 1.274
C8: N7 1.274, C9 1.492, H15 1.087
C9: C8 1.492, C10 1.532, H16 1.087, H17 1.091
C10: C9 1.532, O11 1.407, H18 1.088, H19 1.095
O11: C10 1.407, H20 0.964

Double bonds: C4=O5, N7=C8
Triple bond: C1#C2

N7=C8 Z: O6 and C9 on the same side